**Conformers (computed, isolated molecules, atoms numbered as in the SMILES, hydrogens last, ±0.4 kJ/mol)**

CN(/C=C\CC#N)CC1CC1:

conformer	shape	ΔE (kJ/mol)
1	C1-N2-C3-C4 3°; C3-C4-C5-C6 89°; C1-N2-C8-C9 72°; N2-C8-C9-C10 -88°	0.00
2	C1-N2-C3-C4 -162°; C3-C4-C5-C6 -100°; C1-N2-C8-C9 -64°; N2-C8-C9-C10 -85°	0.16
3	C1-N2-C3-C4 3°; C3-C4-C5-C6 89°; C1-N2-C8-C9 68°; N2-C8-C9-C10 150°	0.99
4	C1-N2-C3-C4 -168°; C3-C4-C5-C6 94°; C1-N2-C8-C9 -108°; N2-C8-C9-C10 -31°	2.31
5	C1-N2-C3-C4 -176°; C3-C4-C5-C6 -94°; C1-N2-C8-C9 -73°; N2-C8-C9-C10 89°	2.32

CN(/C=C\CC#N)CCCl:

conformer	shape	ΔE (kJ/mol)
1	C1-N2-C3-C4 -165°; C3-C4-C5-C6 -94°; C1-N2-C8-C9 -93°; N2-C8-C9-Cl10 64°	0.00
2	C1-N2-C3-C4 20°; C3-C4-C5-C6 54°; C1-N2-C8-C9 -79°; N2-C8-C9-Cl10 180°	0.08
3	C1-N2-C3-C4 -1°; C3-C4-C5-C6 90°; C1-N2-C8-C9 64°; N2-C8-C9-Cl10 62°	0.66
4	C1-N2-C3-C4 74°; C3-C4-C5-C6 -104°; C1-N2-C8-C9 -160°; N2-C8-C9-Cl10 -178°	0.70
5	C1-N2-C3-C4 -2°; C3-C4-C5-C6 -88°; C1-N2-C8-C9 -76°; N2-C8-C9-Cl10 -180°	0.93

CN(/C=C/CC#N)CCO:

conformer	shape	ΔE (kJ/mol)
1	C1-N2-C3-C4 9°; C3-C4-C5-C6 5°; C1-N2-C8-C9 -77°; N2-C8-C9-O10 -58°; C8-C9-O10-H22 44°	0.00
2	C1-N2-C3-C4 -9°; C3-C4-C5-C6 -123°; C1-N2-C8-C9 78°; N2-C8-C9-O10 57°; C8-C9-O10-H22 -46°	1.64
3	C1-N2-C3-C4 9°; C3-C4-C5-C6 -115°; C1-N2-C8-C9 -77°; N2-C8-C9-O10 -57°; C8-C9-O10-H22 45°	2.00
4	C1-N2-C3-C4 -150°; C3-C4-C5-C6 -5°; C1-N2-C8-C9 -135°; N2-C8-C9-O10 59°; C8-C9-O10-H22 -54°	3.70
5	C1-N2-C3-C4 -5°; C3-C4-C5-C6 -120°; C1-N2-C8-C9 -76°; N2-C8-C9-O10 68°; C8-C9-O10-H22 -175°	6.30

CN(/C=C/CC#N)C[N+](=O)[O-]:

conformer	shape	ΔE (kJ/mol)
1	C1-N2-C3-C4 -6°; C3-C4-C5-C6 -1°; C1-N2-C8-N9 -72°; N2-C8-N9-O10 176°	0.00
2	C1-N2-C3-C4 153°; C3-C4-C5-C6 0°; C1-N2-C8-N9 -82°; N2-C8-N9-O10 -158°	2.72
3	C1-N2-C3-C4 5°; C3-C4-C5-C6 -117°; C1-N2-C8-N9 75°; N2-C8-N9-O10 -72°	7.66
4	C1-N2-C3-C4 -7°; C3-C4-C5-C6 -127°; C1-N2-C8-N9 -74°; N2-C8-N9-O10 -96°	9.84

CN(/C=C/CC#N)Cc1ccc(C#N)cc1:

conformer	shape	ΔE (kJ/mol)
1	C1-N2-C3-C4 7°; C3-C4-C5-C6 12°; C1-N2-C8-C9 65°; N2-C8-C9-C10 78°	0.00
2	C1-N2-C3-C4 -6°; C3-C4-C5-C6 -10°; C1-N2-C8-C9 -63°; N2-C8-C9-C10 -75°	0.05
3	C1-N2-C3-C4 -148°; C3-C4-C5-C6 -4°; C1-N2-C8-C9 -148°; N2-C8-C9-C10 -155°	3.03
4	C1-N2-C3-C4 -6°; C3-C4-C5-C6 -118°; C1-N2-C8-C9 -61°; N2-C8-C9-C10 -39°	3.92
5	C1-N2-C3-C4 -6°; C3-C4-C5-C6 -116°; C1-N2-C8-C9 -59°; N2-C8-C9-C10 -48°	4.03

CN(/C=C/CC(=O)O)CC(N)=O:

conformer	shape	ΔE (kJ/mol)
1	C1-N2-C3-C4 3°; C3-C4-C5-C6 94°; C4-C5-C6-O7 -20°; C5-C6-O8-H20 178°; C1-N2-C9-C10 67°	0.00
2	C1-N2-C3-C4 156°; C3-C4-C5-C6 102°; C4-C5-C6-O7 -12°; C5-C6-O8-H20 178°; C1-N2-C9-C10 -68°	2.80
3	C1-N2-C3-C4 -148°; C3-C4-C5-C6 106°; C4-C5-C6-O7 -13°; C5-C6-O8-H20 179°; C1-N2-C9-C10 -151°	5.34